## Bond strengths, calculated (gas phase, 298.15 K, ±2 kJ/mol)

### O=C(O)c1nnc(C(O)c2ccoc2)o1

bond: radicals formed; bond dissociation enthalpy (kJ/mol)
- C-H: O=C(O)c1nnc(C(O)c2[c]occ2)o1 + hydrogen atom ([H]); 505.0
- C-H: O=C(O)c1nnc(C(O)c2[c]coc2)o1 + hydrogen atom ([H]); 504.5
- C-H: O=C(O)c1nnc(C(O)c2c[c]oc2)o1 + hydrogen atom ([H]); 503.4
- O-H: [O]C(=O)c1nnc(C(O)c2ccoc2)o1 + hydrogen atom ([H]); 470.3
- C-O: O=[C]c1nnc(C(O)c2ccoc2)o1 + hydroxyl radical ([OH]); 459.8
- C-C: O=[C]O + OC(c1ccoc1)c1nn[c]o1; 455.5
- O-H: [O]C(c1ccoc1)c1nnc(C(=O)O)o1 + hydrogen atom ([H]); 452.0
- C-C: O=C(O)c1nn[c]o1 + O[CH]c1ccoc1; 419.8
- C-C: O=C(O)c1nnc([CH]O)o1 + [c]1ccoc1; 383.2
- C-H: O=C(O)c1nnc([C](O)c2ccoc2)o1 + hydrogen atom ([H]); 300.6
- C-O: O=C(O)c1nnc([CH]c2ccoc2)o1 + hydroxyl radical ([OH]); 300.2

### O=C(O)c1nnc(O)s1

- C-O: O=C(O)c1nn[c]s1 + hydroxyl radical ([OH]); 486.1
- O-H: [O]C(=O)c1nnc(O)s1 + hydrogen atom ([H]); 474.4
- C-O: O=[C]c1nnc(O)s1 + hydroxyl radical ([OH]); 460.2
- C-C: O=[C]O + Oc1nn[c]s1; 439.1
- O-H: [O]c1nnc(C(=O)O)s1 + hydrogen atom ([H]); 368.4

### O=C(O)c1nnc[nH]1

- C-H: O=C(O)c1nn[c][nH]1 + hydrogen atom ([H]); 502.2
- O-H: [O]C(=O)c1nnc[nH]1 + hydrogen atom ([H]); 478.6
- C-C: O=[C]O + [c]1nnc[nH]1; 471.1
- C-O: O=[C]c1nnc[nH]1 + hydroxyl radical ([OH]); 470.6
- N-H: O=C(O)C1=NN=C[N]1 + hydrogen atom ([H]); 462.6